**Computed geometry and vibrations (isolated molecules, Å, at the energy minimum)**

**CC(=O)[C@H]1CCCC[C@H]1C, C9H16O**

Frequencies (harmonic, cm-1): 44, 97, 116, 168, 184, 215, 255, 306, 331, 384, 396, 456, 484, 552, 601, 630, 762, 818, 839, 868, 893, 914, 964, 983, 998, 998, 1028, 1064, 1075, 1109, 1112, 1163, 1190, 1202, 1245, 1274, 1280, 1320, 1342, 1345, 1370, 1375, 1389, 1392, 1399, 1414, 1424, 1474, 1486, 1486, 1491, 1494, 1506, 1513, 1515, 1764, 2994, 3015, 3015, 3033, 3033, 3039, 3045, 3054, 3066, 3077, 3082, 3097, 3107, 3114, 3124, 3161
Zero-point energy: 619.4 kJ/mol
Entropy at 298.15 K (vibrations below 60 cm^-1 counted as 60): 417.2 J/(mol K)
Rotational constants (GHz): 2.159, 0.997, 0.838

26
CC(=O)[C@H]1CCCC[C@H]1C
C 1.7997 1.0471 0.0041
C 0.5873 -1.4324 -1.1058
H -1.4185 -0.9957 1.6794
H 2.9944 -0.5663 0.7475
C 2.8978 0.5105 0.8911
H -0.4898 2.4796 -0.3681
H -2.1970 -0.7835 -1.2619
H -0.0045 -0.9979 -1.9095
H 0.8418 -1.3418 1.0072
C -0.6459 1.4076 -0.4887
C 0.3765 0.6526 0.3523
H -1.3914 -2.3170 0.5228
H -2.7858 1.5560 -0.7182
C -2.0672 1.0199 -0.0972
H 1.6353 -1.2323 -1.3316
H -2.2529 1.3258 0.9375
C 0.1909 -0.8790 0.2607
C -1.2525 -1.2386 0.6256
C -2.2791 -0.4849 -0.2140
H 0.2276 0.9213 1.4061
H 3.8371 0.9900 0.6342
O 2.0546 1.7509 -0.9496
H -0.4756 1.1968 -1.5456
H -3.2860 -0.7531 0.1087
H 2.6632 0.6769 1.9423
H 0.4401 -2.5123 -1.1294

**CC(=O)[C@H]1CCCC[C@@H]1C, C9H16O**

Frequencies (harmonic, cm-1): 41, 97, 148, 167, 171, 228, 261, 272, 328, 371, 418, 424, 452, 535, 593, 609, 787, 832, 848, 882, 898, 920, 967, 987, 996, 998, 1033, 1072, 1092, 1109, 1129, 1167, 1181, 1206, 1247, 1279, 1286, 1316, 1340, 1347, 1369, 1378, 1388, 1390, 1395, 1410, 1413, 1472, 1484, 1488, 1491, 1495, 1504, 1508, 1512, 1769, 3001, 3004, 3019, 3024, 3025, 3026, 3038, 3040, 3066, 3071, 3076, 3082, 3098, 3108, 3117, 3160
Zero-point energy: 618.8 kJ/mol
Entropy at 298.15 K (vibrations below 60 cm^-1 counted as 60): 417.5 J/(mol K)
Rotational constants (GHz): 1.958, 1.029, 0.793

26
CC(=O)[C@H]1CCCC[C@@H]1C
C -0.9860 -0.3024 0.4471
C -0.1356 1.6889 1.7700
H 0.8273 -1.5282 -3.6299
H 1.4410 2.8039 0.7957
H 0.0785 -0.3823 2.3078
H 1.2093 -2.3689 -2.1076
H -1.7679 0.3084 -0.0134
C -0.0358 -0.6608 -1.8725
H 1.9034 1.1891 1.3081
C 0.2472 -0.2074 -0.4521
C 1.0727 -1.3951 -2.5809
O -1.0893 -0.4134 -2.4193
H -0.9154 2.3486 1.3784
C -1.4843 -1.7371 0.5560
C -0.6678 0.2627 1.8297
H 0.1073 2.0438 2.7725
H -1.5640 0.2166 2.4518
H 0.0101 1.8539 -0.9937
C 1.0896 1.7737 0.8682
H 1.6634 1.2791 -1.1569
H 2.0137 -0.8538 -2.4773
H -2.3586 -1.7940 1.2046
C 0.7762 1.2336 -0.5208
H -0.7100 -2.3767 0.9863
H -1.7631 -2.1398 -0.4169
H 1.0382 -0.8426 -0.0349

**Cn1ncc(OCCOC(=O)[C@H]2SCCC[C@H]3CCS[C@H]3S2)n1, C14H21N3O3S3**

Frequencies (harmonic, cm-1): 9, 12, 22, 40, 44, 51, 70, 82, 94, 108, 132, 153, 166, 173, 185, 195, 212, 220, 242, 255, 273, 296, 332, 356, 374, 375, 419, 427, 478, 501, 515, 537, 550, 658, 661, 682, 692, 702, 705, 711, 729, 748, 770, 773, 797, 804, 829, 843, 866, 882, 899, 929, 966, 971, 990, 1016, 1027, 1042, 1046, 1067, 1088, 1094, 1100, 1105, 1137, 1143, 1151, 1154, 1168, 1181, 1190, 1196, 1209, 1215, 1227, 1264, 1275, 1288, 1293, 1296, 1306, 1327, 1330, 1343, 1356, 1364, 1383, 1384, 1408, 1414, 1438, 1445, 1454, 1466, 1480, 1483, 1486, 1493, 1499, 1503, 1509, 1513, 1523, 1590, 1791, 2998, 3022, 3039, 3043, 3045, 3050, 3066, 3071, 3072, 3080, 3083, 3088, 3095, 3098, 3104, 3115, 3130, 3152, 3160, 3189, 3286
Zero-point energy: 931.6 kJ/mol
Entropy at 298.15 K (vibrations below 60 cm^-1 counted as 60): 679.9 J/(mol K)
Rotational constants (GHz): 0.452, 0.088, 0.080

44
Cn1ncc(OCCOC(=O)[C@H]2SCCC[C@H]3CCS[C@H]3S2)n1
O -0.2532 0.0413 -2.1362
N -0.1253 -5.8707 -1.1968
H 1.0282 -7.5825 -1.4864
H 1.8632 6.3448 1.7529
H -1.2019 2.3075 2.3513
H 0.2189 -0.7119 -3.9416
H -0.2033 -7.6581 -0.2034
H 1.5531 2.2913 3.4817
H 2.9686 5.8954 0.4424
C -0.4481 1.7233 2.8809
H -1.5457 1.6406 0.3676
O -0.0724 -2.8054 -2.5722
C 0.9211 3.6711 1.9758
C -0.6707 -0.6478 -3.3225
N -1.4341 -5.8088 -1.3143
C 0.1545 3.7808 0.6434
H -0.9236 3.8240 0.7885
C 0.5475 -7.0371 -0.6780
S 0.5012 2.4823 -0.5864
S 0.6949 5.3489 -0.1057
S -0.0894 -0.2189 0.8605
H -1.9253 -1.9616 -2.1904
H -0.6835 1.8458 3.9399
C -0.6997 1.1788 -0.1352
O -2.4032 0.5827 -1.7258
C -0.6426 0.2533 2.5261
H -1.4461 -0.0735 -3.8241
C -0.4045 -4.0018 -2.0628
H -1.6866 -0.0301 2.6522
C -1.1818 -2.0228 -2.9874
C 2.3104 4.2263 1.6946
C 0.9481 2.2730 2.5736
H -0.0432 -0.3861 3.1760
C -1.6512 -4.6102 -1.8704
H 1.4583 1.6123 1.8696
H -1.6467 -2.4688 -3.8717
N 0.5545 -4.8166 -1.6346
H 2.8969 4.3217 2.6089
C 2.1080 5.5745 1.0236
H 2.8343 3.5448 1.0209
H 0.4132 4.3538 2.6686
H -2.6465 -4.2683 -2.0829
C -1.2411 0.5854 -1.4134
H 1.2949 -6.7228 0.0434

**Cn1ncc(OCCOC(=O)[C@H]2SCCC[C@H]3CCS[C@@H]3S2)n1, C14H21N3O3S3**

Frequencies (harmonic, cm-1): 15, 26, 40, 60, 63, 72, 75, 85, 91, 99, 126, 154, 160, 170, 189, 199, 219, 232, 252, 291, 298, 321, 326, 354, 370, 383, 408, 417, 444, 467, 479, 522, 538, 641, 646, 652, 668, 686, 705, 708, 728, 758, 780, 808, 820, 822, 834, 843, 860, 876, 905, 920, 948, 987, 989, 1008, 1019, 1036, 1041, 1063, 1082, 1099, 1102, 1115, 1120, 1146, 1151, 1155, 1179, 1190, 1194, 1195, 1220, 1226, 1251, 1268, 1277, 1291, 1295, 1299, 1314, 1319, 1332, 1362, 1371, 1372, 1383, 1397, 1404, 1407, 1434, 1444, 1447, 1452, 1469, 1481, 1488, 1490, 1491, 1492, 1502, 1504, 1521, 1589, 1799, 3018, 3020, 3022, 3030, 3058, 3060, 3063, 3064, 3067, 3070, 3074, 3080, 3092, 3102, 3118, 3126, 3130, 3139, 3142, 3178, 3288
Zero-point energy: 931.6 kJ/mol
Entropy at 298.15 K (vibrations below 60 cm^-1 counted as 60): 674.2 J/(mol K)
Rotational constants (GHz): 0.332, 0.164, 0.134

44
Cn1ncc(OCCOC(=O)[C@H]2SCCC[C@H]3CCS[C@@H]3S2)n1
C -1.9221 3.5028 -2.9384
S 1.8177 0.6834 -1.2638
H -3.2756 1.8139 -2.8564
H 1.1928 -0.7111 4.0665
C 2.2366 -0.7887 3.7703
S -0.5769 1.4635 0.5922
H -2.4906 -2.9390 2.1889
C -1.3154 1.2753 -2.1419
H 2.2295 -3.9956 0.9339
C 1.3833 -2.3940 2.2650
C -2.2314 2.0161 -3.1087
H 1.5964 -1.6456 -1.1892
H 2.6399 1.3163 3.7053
H -1.0434 3.7862 -3.5143
C -0.2020 -1.0511 -2.2054
H -2.1663 -0.5627 -2.8785
H 0.2513 -0.8467 -3.1789
C -1.5857 1.9671 -0.8067
N 0.1423 -1.9397 2.3936
H -1.9919 -0.5147 -1.1385
C 2.0174 1.7505 1.2121
O 2.4381 -1.9549 2.9699
N -0.5369 -2.6672 1.5075
S -1.5604 3.7525 -1.1597
H 0.4320 -0.8867 -0.1195
C 2.6846 0.4507 3.0442
N 0.1661 -3.5577 0.8359
H 2.8580 -0.9230 4.6535
H -2.2398 -3.0237 0.4289
C -1.4959 -0.2462 -2.0758
C -1.9606 -2.5089 1.3417
O 2.8503 2.5781 1.4669
H -0.2893 1.5057 -2.4325
H 1.1375 2.7990 -0.4056
C 1.4095 -3.4063 1.2990
H -2.7537 4.1408 -3.2257
H -2.0667 1.7007 -4.1397
H -0.4608 -2.1136 -2.1991
C 1.0965 1.7949 0.0125
H -2.5874 1.6905 -0.4640
H 3.7030 0.3446 2.6727
H -2.1873 -1.4486 1.2684
O 1.8003 0.6428 1.9354
C 0.8567 -0.8496 -1.1219

**Cn1ncc(OCCOC(=O)[C@H]2SCCC[C@@H]3CCS[C@H]3S2)n1, C14H21N3O3S3**

Frequencies (harmonic, cm-1): 13, 16, 27, 38, 47, 55, 72, 84, 91, 110, 132, 161, 175, 180, 184, 188, 202, 230, 246, 263, 274, 319, 342, 352, 360, 372, 387, 428, 464, 484, 496, 510, 530, 634, 652, 666, 682, 700, 711, 720, 739, 754, 798, 802, 804, 817, 845, 850, 874, 889, 919, 932, 959, 965, 988, 1008, 1010, 1043, 1053, 1066, 1074, 1098, 1100, 1111, 1122, 1142, 1151, 1153, 1163, 1174, 1191, 1198, 1211, 1214, 1239, 1264, 1278, 1292, 1297, 1310, 1317, 1322, 1336, 1355, 1371, 1376, 1382, 1386, 1401, 1401, 1428, 1444, 1454, 1464, 1477, 1483, 1490, 1491, 1493, 1501, 1504, 1504, 1523, 1592, 1798, 3010, 3024, 3034, 3036, 3043, 3044, 3066, 3066, 3070, 3084, 3089, 3089, 3094, 3100, 3103, 3112, 3126, 3145, 3154, 3185, 3288
Zero-point energy: 931.6 kJ/mol
Entropy at 298.15 K (vibrations below 60 cm^-1 counted as 60): 678.5 J/(mol K)
Rotational constants (GHz): 0.445, 0.103, 0.090

44
Cn1ncc(OCCOC(=O)[C@H]2SCCC[C@@H]3CCS[C@H]3S2)n1
O 0.3843 -0.3678 2.6099
H 1.2480 -2.5047 0.3455
C 3.5414 -0.4484 -0.6300
H -6.2048 -1.1157 -1.8585
H 4.2350 0.7098 -2.9624
H 6.5276 0.9162 -0.9647
C 4.6690 1.1429 -2.0576
H -2.9317 2.0281 0.2454
H 2.6108 2.7631 -1.6081
H 6.4836 -0.0005 -2.4786
C 5.8910 0.3396 -1.6331
H -1.7118 -3.1793 3.3420
C -1.5793 -2.2037 2.8812
H 1.8807 1.2594 -2.1218
H 2.9124 -0.9362 -1.3731
S 2.8915 -0.8576 1.0099
H 0.9940 2.9109 -0.0296
C -6.4477 -0.3528 -1.1226
H -2.9943 -2.4877 1.2917
C 2.3436 1.7609 -1.2672
C -3.5720 -0.0549 0.8013
N -5.2585 0.0536 -0.4151
O -0.4992 -2.3423 1.9491
C 1.2129 -1.4524 0.6222
O -2.6406 -0.4859 1.6622
C -2.8263 -1.8180 2.1351
C 1.3402 1.8782 -0.1091
C -3.6034 1.1941 0.1706
H 1.8266 1.6416 0.8353
C 0.3482 -1.3018 1.8560
N -4.6257 -0.7699 0.4218
H 4.9325 2.1790 -2.2748
C 0.0860 1.0182 -0.2471
H -1.3207 -1.4631 3.6338
H -0.4931 1.0296 0.6759
H -6.8425 0.5279 -1.6159
N -4.6903 1.2277 -0.6025
S 0.3224 -0.6984 -0.7607
H -7.1712 -0.7463 -0.4148
H 4.0835 1.5230 -0.0335
H -0.5525 1.4014 -1.0467
H -3.6946 -1.8613 2.7961
S 5.2423 -1.1078 -0.7337
C 3.6527 1.0515 -0.9241

**N[C@H](CF)CC(F)(F)F, C4H7F4N**

Frequencies (harmonic, cm-1): 39, 98, 135, 174, 224, 271, 308, 374, 409, 440, 509, 544, 560, 676, 844, 856, 902, 945, 1033, 1053, 1085, 1143, 1162, 1201, 1264, 1278, 1292, 1311, 1366, 1385, 1430, 1460, 1481, 1520, 1670, 3011, 3060, 3076, 3120, 3137, 3518, 3606
Zero-point energy: 316.8 kJ/mol
Entropy at 298.15 K (vibrations below 60 cm^-1 counted as 60): 395.2 J/(mol K)
Rotational constants (GHz): 2.553, 0.964, 0.817

16
N[C@H](CF)CC(F)(F)F
H -0.1918 -0.6862 1.9169
C -0.4927 -0.3700 -0.0854
H 1.6319 -0.0400 -0.0512
H -1.2079 -1.7558 1.2369
F -0.8061 -0.5412 -2.4346
F 0.7372 1.3372 1.9996
F 1.8183 2.4670 0.5192
H -1.3944 0.2522 -0.0749
N -0.3557 -1.2327 1.0835
C 0.7331 1.7097 0.7062
H 0.3572 -1.8347 -1.4166
C 0.7232 0.5343 -0.2302
H -1.3983 -1.9935 -1.1792
F -0.3357 2.4973 0.5379
C -0.5758 -1.2869 -1.2894
H 0.7573 0.9434 -1.2387